Computed geometry and vibrations (isolated molecules, Å, at the energy minimum)

**N[C@@H](C(=O)NC[C@H]1CO1)c1ccc(Cl)cc1, C11H13ClN2O2**

Frequencies (harmonic, cm-1): 5, 31, 44, 50, 73, 98, 152, 174, 235, 259, 274, 321, 327, 342, 368, 375, 418, 449, 490, 522, 553, 616, 629, 643, 704, 731, 773, 792, 827, 847, 855, 859, 894, 928, 967, 971, 994, 995, 1034, 1062, 1102, 1117, 1119, 1128, 1154, 1167, 1180, 1188, 1196, 1236, 1253, 1276, 1299, 1306, 1320, 1365, 1374, 1400, 1439, 1444, 1501, 1528, 1535, 1566, 1620, 1630, 1645, 1744, 2964, 3043, 3118, 3120, 3142, 3171, 3197, 3212, 3213, 3216, 3502, 3602, 3607
Zero-point energy: 145.3 kcal/mol
Entropy at 298.15 K (vibrations below 60 cm^-1 counted as 60): 522.9 J/(mol K)
Rotational constants (GHz): 0.651, 0.317, 0.242

29
N[C@@H](C(=O)NC[C@H]1CO1)c1ccc(Cl)cc1 C11H13ClN2O2
H -3.3241 -1.3472 0.1837
C -0.2123 1.3609 2.4889
H -0.2857 -2.2896 -0.7376
C 0.1130 -1.4569 -1.2999
C -1.6780 0.2261 0.8938
H 1.9010 -2.4847 -1.9171
H 0.0993 1.1111 0.4221
Cl 3.3186 -0.6321 -3.5264
H -0.7026 1.7054 -2.1888
N -2.6859 -1.3614 -0.6030
C -0.1321 0.7875 -2.1184
C 1.3267 -1.5713 -1.9628
H -0.2612 2.4467 2.5924
C 1.8049 -0.4926 -2.6988
H 2.5557 -0.8157 2.7860
H 1.1862 -0.9012 1.5599
H -3.2191 -1.4347 -1.4573
C 1.0847 0.6886 -2.7875
H -2.4560 0.7296 -0.9909
N -0.5811 0.9704 1.1510
O 2.1285 0.9973 1.7566
O -2.4826 -0.1082 1.7476
H 1.5578 1.2489 3.7798
H 1.4665 1.5114 -3.3731
C -1.9114 -0.1342 -0.5840
C -0.6253 -0.2742 -1.3644
C 1.1816 0.9018 2.8239
H -0.9352 0.9219 3.1744
C 1.7681 -0.3036 2.2500

**N[C@@H](C(=O)NC[C@H]1CO1)c1ccccc1, C11H14N2O2**

Frequencies (harmonic, cm-1): 11, 38, 51, 55, 82, 100, 211, 219, 271, 287, 302, 354, 364, 390, 413, 445, 497, 553, 586, 626, 637, 664, 715, 752, 774, 792, 830, 853, 867, 889, 932, 944, 962, 994, 996, 1011, 1018, 1048, 1064, 1088, 1107, 1122, 1148, 1166, 1173, 1177, 1190, 1199, 1238, 1266, 1284, 1309, 1321, 1346, 1366, 1388, 1401, 1442, 1479, 1488, 1530, 1536, 1569, 1629, 1634, 1652, 1742, 2961, 3059, 3120, 3125, 3135, 3167, 3184, 3193, 3202, 3209, 3216, 3502, 3597, 3617
Zero-point energy: 151.4 kcal/mol
Entropy at 298.15 K (vibrations below 60 cm^-1 counted as 60): 496.6 J/(mol K)
Rotational constants (GHz): 0.803, 0.484, 0.377

29
N[C@@H](C(=O)NC[C@H]1CO1)c1ccccc1 C11H14N2O2
H -2.4187 2.0749 -1.6920
H -2.6507 -0.9459 1.0564
C -0.8986 1.0369 3.1743
O 2.8028 -0.8982 0.3520
C -0.4814 1.6470 0.8777
C -1.5251 0.3655 -1.0312
C 2.8598 -0.0776 -0.8256
H 1.2847 -3.1120 -0.7101
H 1.2278 -2.3076 -2.2859
H 0.1569 -1.1320 0.2086
H -2.4432 -0.2281 -1.1477
H 0.4025 2.6310 2.5627
H 2.0083 0.5755 -0.9656
H 3.8319 0.3500 -1.0315
H 3.5331 -2.1252 -1.2113
H -2.2617 -0.5952 3.4715
O -0.2309 -0.5205 -2.8423
H -0.0047 2.2781 0.1411
C -0.2635 1.8450 2.2356
C -1.3375 0.6347 0.4428
C 2.6785 -1.5197 -0.9286
N -1.5364 1.5958 -1.8057
C -1.7587 0.0317 2.7488
N 0.2399 -1.3227 -0.7761
C 1.3385 -2.1470 -1.2152
C -0.4266 -0.5216 -1.6378
C -1.9776 -0.1649 1.3883
H -0.7287 1.1949 4.2299
H -1.4203 1.3572 -2.7831

**N[C@@H](C(=O)NC[C@@H]1CO1)c1cccs1, C9H12N2O2S**

Frequencies (harmonic, cm-1): 25, 40, 48, 74, 98, 124, 193, 223, 231, 286, 302, 332, 368, 384, 485, 501, 578, 585, 616, 639, 669, 697, 713, 763, 781, 801, 832, 855, 873, 880, 916, 920, 958, 1007, 1059, 1063, 1089, 1104, 1114, 1127, 1155, 1168, 1177, 1224, 1259, 1280, 1294, 1317, 1340, 1354, 1400, 1402, 1443, 1478, 1478, 1536, 1565, 1577, 1656, 1752, 3038, 3060, 3120, 3121, 3130, 3213, 3216, 3226, 3253, 3502, 3591, 3603
Zero-point energy: 130.5 kcal/mol
Entropy at 298.15 K (vibrations below 60 cm^-1 counted as 60): 488.3 J/(mol K)
Rotational constants (GHz): 0.865, 0.511, 0.425

26
N[C@@H](C(=O)NC[C@@H]1CO1)c1cccs1 C9H12N2O2S
H -0.5337 1.4070 3.9056
H 1.4671 -1.1673 -0.5449
H -1.1980 2.8789 -0.1265
H 1.0617 2.1817 -1.4020
C -1.4306 -1.8800 0.5028
C -0.9372 -2.7145 -0.5859
S 0.8861 0.8617 2.0042
C -0.4189 1.5782 2.8487
C -0.0261 -2.1909 -1.6663
N 2.4866 0.8600 -0.4678
H -1.1431 -0.8378 0.5544
C -1.1979 2.3436 2.0283
C -0.7231 2.3541 0.6887
H 2.9689 1.5615 0.0792
H 3.0079 0.7303 -1.3250
C 0.3387 0.2100 -1.4943
H -2.0675 2.8848 2.3670
H -2.3616 -2.1441 0.9869
C 0.4048 1.5989 0.5234
N 0.7485 -1.0519 -1.2420
H -0.6192 -1.8857 -2.5268
O -0.6020 0.5005 -2.2120
O -0.3601 -2.8144 0.7161
C 1.1270 1.3003 -0.7593
H -1.5284 -3.5772 -0.8761
H 0.6502 -2.9879 -1.9761

**N[C@@H](C(=O)NCC=O)C1CC1, C7H12N2O2**

Frequencies (harmonic, cm-1): 20, 59, 67, 100, 125, 172, 218, 248, 271, 286, 317, 328, 416, 550, 630, 664, 702, 724, 758, 781, 838, 856, 898, 929, 953, 964, 1007, 1052, 1078, 1096, 1098, 1125, 1140, 1188, 1201, 1223, 1235, 1251, 1280, 1323, 1346, 1387, 1413, 1434, 1476, 1485, 1519, 1550, 1656, 1737, 1786, 2960, 3016, 3018, 3050, 3142, 3155, 3162, 3231, 3249, 3506, 3585, 3594
Zero-point energy: 121.0 kcal/mol
Entropy at 298.15 K (vibrations below 60 cm^-1 counted as 60): 452.0 J/(mol K)
Rotational constants (GHz): 2.271, 0.558, 0.498

23
N[C@@H](C(=O)NCC=O)C1CC1 C7H12N2O2
H -1.9008 1.9261 2.2194
H 1.4721 -2.0200 0.5445
C 0.4450 0.4781 -2.7768
O 1.0626 1.6784 -0.3724
C 0.6669 0.5232 -0.3702
O 0.1783 -1.7185 -3.6822
C -0.8448 0.1049 1.5335
H 0.4405 -0.1358 -4.8956
C 0.4855 -0.2579 0.9262
H 1.3999 1.0049 -2.8624
N 0.5234 -1.6983 0.6841
C -0.9873 0.0665 3.0316
H -0.0889 1.9963 2.3773
H -1.6997 -0.2141 0.9513
H 0.0837 -1.1193 -1.4286
H -1.9231 -0.2771 3.4442
C 0.3491 -0.5396 -3.8740
H 0.1550 -2.1853 1.4901
H 1.2749 0.1013 1.5945
C -0.9729 1.3821 2.3014
H -0.3252 1.2376 -2.9505
H -0.1106 -0.1940 3.6071
N 0.3165 -0.1395 -1.4925

**N[C@@H](C(=O)NCCC(=O)O)c1ccco1, C9H12N2O4**

Frequencies (harmonic, cm-1): 16, 26, 50, 55, 67, 90, 119, 184, 202, 216, 258, 320, 344, 358, 409, 488, 497, 523, 557, 608, 623, 633, 670, 700, 738, 750, 801, 823, 836, 880, 885, 899, 913, 944, 985, 1010, 1029, 1078, 1100, 1109, 1128, 1176, 1184, 1202, 1232, 1243, 1271, 1283, 1298, 1314, 1340, 1400, 1410, 1420, 1428, 1463, 1480, 1553, 1554, 1650, 1677, 1741, 1806, 3045, 3062, 3086, 3110, 3145, 3259, 3270, 3294, 3486, 3564, 3609, 3768
Zero-point energy: 135.4 kcal/mol
Entropy at 298.15 K (vibrations below 60 cm^-1 counted as 60): 513.4 J/(mol K)
Rotational constants (GHz): 0.751, 0.519, 0.367

27
N[C@@H](C(=O)NCCC(=O)O)c1ccco1 C9H12N2O4
H 1.7326 3.5864 -1.3275
C -0.6162 0.4939 2.5860
H 0.7694 -2.7501 -2.3030
C 0.6838 1.7180 -2.0364
C 1.5883 2.5229 -1.2685
C -2.1224 -0.7903 1.0594
H -0.4330 -1.5716 2.1494
H -2.9096 -0.0518 1.1923
H 1.9718 -1.8227 -1.7599
C 2.2389 1.6696 -0.4446
C 0.2109 -0.8542 -1.9557
H -1.1321 0.5267 -0.2577
N -1.3735 -0.4427 -0.1294
O -0.8247 1.5116 1.9737
H 0.5640 1.3374 3.7574
H 3.0044 1.7980 0.2973
H -2.5745 -1.7652 0.8971
C 0.8583 0.4401 -1.6177
H -0.4883 -0.6548 -2.7719
O 0.2185 0.4433 3.6399
C -0.6464 -1.3774 -0.7823
O -0.6924 -2.5671 -0.5167
O 1.8055 0.3931 -0.6360
H -1.7941 -1.1598 3.1716
H 0.0047 2.0425 -2.8049
N 1.1887 -1.8317 -2.4025
C -1.2327 -0.8439 2.2908

**N[C@@H](C(=O)NCCF)c1ccc(F)cc1, C10H12F2N2O**

Frequencies (harmonic, cm-1): 24, 30, 37, 60, 86, 137, 164, 213, 227, 275, 286, 341, 371, 380, 421, 425, 466, 509, 537, 580, 601, 638, 660, 711, 743, 812, 829, 834, 856, 868, 907, 927, 960, 978, 985, 1035, 1089, 1097, 1117, 1129, 1147, 1175, 1178, 1226, 1264, 1266, 1284, 1321, 1323, 1327, 1351, 1379, 1406, 1427, 1449, 1466, 1517, 1549, 1563, 1644, 1655, 1661, 1742, 3036, 3066, 3071, 3123, 3136, 3193, 3198, 3216, 3218, 3501, 3587, 3619
Zero-point energy: 135.3 kcal/mol
Entropy at 298.15 K (vibrations below 60 cm^-1 counted as 60): 502.3 J/(mol K)
Rotational constants (GHz): 1.419, 0.252, 0.248

27
N[C@@H](C(=O)NCCF)c1ccc(F)cc1 C10H12F2N2O
H 0.8887 2.3826 1.8417
H -0.5386 3.6391 3.3926
H 2.2495 -0.7430 -3.8288
H 2.0933 -3.5695 -0.6375
F -1.9606 2.2192 3.4881
C 1.7703 -1.0874 -2.9247
O -0.2054 2.0818 -0.3979
C -0.9649 2.8614 2.7599
C 0.0875 1.8574 2.3608
N -1.9279 -0.9888 0.2093
C -0.5503 1.0513 0.1578
H 0.1300 -2.3788 0.3297
H 0.2818 0.4522 -2.8711
H 0.4958 1.3789 3.2492
C 0.0636 -0.8958 -1.2191
H -2.8023 -0.5275 0.4256
C 1.6814 -2.6923 -1.1138
H -0.8298 -0.0142 1.8460
H -2.1557 -1.8430 -0.2828
C 0.5824 -2.0224 -0.5846
F 3.3135 -2.8518 -2.7921
N -0.4329 0.8363 1.4831
C -1.1068 -0.1308 -0.6410
C 0.6691 -0.4340 -2.3875
H -1.6578 0.3218 -1.4690
H -1.4269 3.3068 1.8812
C 2.2528 -2.2095 -2.2750